# Proton affinities, computed (isolated molecules, 298.15 K, from a machine-learned potential, ±0.03 eV)

## C#CC1CC(S)CCC1C(N)=O

ion formed: atom; proton affinity (eV)
C#CC1CC(S)CCC1C(N)=[OH+]: O; 9.326
C#CC1CC([SH2+])CCC1C(N)=O: S; 8.578

## C#CC1CC(S)CCC1Cc1ccccc1

C#CC1CC([SH2+])CCC1Cc1ccccc1: S; 8.405

## C#CC1CCC(C#C)C(C=O)C1

C#CC1CCC(C#C)C(C=[OH+])C1: O; 8.642

## C#CC1CCC(C(=O)O)C(NC(C)=O)C1

C#CC1CCC(C(=O)O)C(NC(C)=[OH+])C1: O; 9.848

## C#CC1CCC(C(=O)OC)C(SC)C1

C#CC1CCC(C(=O)OC)C([SH+]C)C1: S; 9.175
C#CC1CCC(C(=[OH+])OC)C(SC)C1: O; 9.173

## C#CC1CCC(N(C)C)CC1OC(C)=O

C#CC1CCC([NH+](C)C)CC1OC(C)=O: N; 10.065
C#CC1CCC(N(C)C)CC1OC(C)=[OH+]: O; 8.859